**Computed bond strengths (isolated molecules, 298.15 K, ±1.9 kJ/mol)**

**CCCC(C)(C)C(C)=O**

bond: radicals formed | bond dissociation enthalpy (kJ/mol)
C-C: methyl radical, [CH3] + [CH2]CC(C)(C)C(C)=O | 373
C-C: ethyl radical, [CH2]C + [CH2]C(C)(C)C(C)=O | 369
C-C: [CH2]CC + C[C](C)C(C)=O | 321
C-C: CCC[C](C)C(C)=O + methyl radical, [CH3] | 325
C-C: CCC[C](C)C + acetyl radical, C[C]=O | 334
C-C: CCCC(C)(C)[C]=O + methyl radical, [CH3] | 346
C-H: [CH2]CCC(C)(C)C(C)=O + hydrogen atom, [H] | 425
C-H: C[CH]CC(C)(C)C(C)=O + hydrogen atom, [H] | 413
C-H: CC[CH]C(C)(C)C(C)=O + hydrogen atom, [H] | 412
C-H: [CH2]C(C)(CCC)C(C)=O + hydrogen atom, [H] | 427
C-H: [CH2]C(=O)C(C)(C)CCC + hydrogen atom, [H] | 402

**CCCC(C)(C)CC**

C-C: methyl radical, [CH3] + [CH2]CC(C)(C)CC | 372
C-C: ethyl radical, [CH2]C + [CH2]C(C)(C)CC | 371
C-C: [CH2]CC + CC[C](C)C | 357
C-C: CCC[C](C)CC + methyl radical, [CH3] | 362
C-C: CCC[C](C)C + ethyl radical, [CH2]C | 355
C-C: [CH2]C(C)(C)CCC + methyl radical, [CH3] | 372
C-H: [CH2]CCC(C)(C)CC + hydrogen atom, [H] | 424
C-H: C[CH]CC(C)(C)CC + hydrogen atom, [H] | 411
C-H: CC[CH]C(C)(C)CC + hydrogen atom, [H] | 413
C-H: [CH2]C(C)(CC)CCC + hydrogen atom, [H] | 427
C-H: C[CH]C(C)(C)CCC + hydrogen atom, [H] | 412
C-H: [CH2]CC(C)(C)CCC + hydrogen atom, [H] | 422

**CCCC(C)(C)CN**

C-C: methyl radical, [CH3] + [CH2]CC(C)(C)CN | 371
C-C: ethyl radical, [CH2]C + [CH2]C(C)(C)CN | 367
C-C: [CH2]CC + C[C](C)CN | 359
C-C: CCC[C](C)CN + methyl radical, [CH3] | 363
C-C: CCC[C](C)C + [CH2]N | 331
C-N: [CH2]C(C)(C)CCC + amino radical, [NH2] | 359
C-H: [CH2]CCC(C)(C)CN + hydrogen atom, [H] | 424
C-H: C[CH]CC(C)(C)CN + hydrogen atom, [H] | 411
C-H: CC[CH]C(C)(C)CN + hydrogen atom, [H] | 413
C-H: [CH2]C(C)(CN)CCC + hydrogen atom, [H] | 426
C-H: CCCC(C)(C)[CH]N + hydrogen atom, [H] | 389
N-H: CCCC(C)(C)C[NH] + hydrogen atom, [H] | 415

**CCCC(C)(C)CO**

C-C: methyl radical, [CH3] + [CH2]CC(C)(C)CO | 371
C-C: ethyl radical, [CH2]C + [CH2]C(C)(C)CO | 367
C-C: [CH2]CC + C[C](C)CO | 360
C-C: CCC[C](C)CO + methyl radical, [CH3] | 364
C-C: CCC[C](C)C + [CH2]O | 350
C-O: [CH2]C(C)(C)CCC + hydroxyl radical, [OH] | 396
C-H: [CH2]CCC(C)(C)CO + hydrogen atom, [H] | 424
C-H: C[CH]CC(C)(C)CO + hydrogen atom, [H] | 409
C-H: CC[CH]C(C)(C)CO + hydrogen atom, [H] | 412
C-H: [CH2]C(C)(CO)CCC + hydrogen atom, [H] | 425
C-H: CCCC(C)(C)[CH]O + hydrogen atom, [H] | 398
O-H: CCCC(C)(C)C[O] + hydrogen atom, [H] | 435

**CCCC(C)(C)F**

C-C: methyl radical, [CH3] + [CH2]CC(C)(C)F | 373
C-C: ethyl radical, [CH2]C + [CH2]C(C)(C)F | 375
C-C: [CH2]CC + C[C](C)F | 374
C-C: CCC[C](C)F + methyl radical, [CH3] | 379
C-F: CCC[C](C)C + fluorine atom, [F] | 487
C-H: [CH2]CCC(C)(C)F + hydrogen atom, [H] | 424
C-H: C[CH]CC(C)(C)F + hydrogen atom, [H] | 412
C-H: CC[CH]C(C)(C)F + hydrogen atom, [H] | 418
C-H: [CH2]C(C)(F)CCC + hydrogen atom, [H] | 431

**CCCC(C)(C)N**

C-C: methyl radical, [CH3] + [CH2]CC(C)(C)N | 370
C-C: ethyl radical, [CH2]C + [CH2]C(C)(C)N | 367
C-C: [CH2]CC + C[C](C)N | 338
C-C: CCC[C](C)N + methyl radical, [CH3] | 343
C-N: CCC[C](C)C + amino radical, [NH2] | 357
C-H: [CH2]CCC(C)(C)N + hydrogen atom, [H] | 424
C-H: C[CH]CC(C)(C)N + hydrogen atom, [H] | 410
C-H: CC[CH]C(C)(C)N + hydrogen atom, [H] | 414
C-H: [CH2]C(C)(N)CCC + hydrogen atom, [H] | 429
N-H: CCCC(C)(C)[NH] + hydrogen atom, [H] | 420

**CCCC(C)(C)N(C)C**

C-C: methyl radical, [CH3] + [CH2]CC(C)(C)N(C)C | 371
C-C: ethyl radical, [CH2]C + [CH2]C(C)(C)N(C)C | 368
C-C: [CH2]CC + C[C](C)N(C)C | 332
C-C: CCC[C](C)N(C)C + methyl radical, [CH3] | 335
C-N: CCC[C](C)C + C[N]C | 311
C-N: CCCC(C)(C)[N]C + methyl radical, [CH3] | 318
C-H: [CH2]CCC(C)(C)N(C)C + hydrogen atom, [H] | 424
C-H: C[CH]CC(C)(C)N(C)C + hydrogen atom, [H] | 410
C-H: CC[CH]C(C)(C)N(C)C + hydrogen atom, [H] | 411
C-H: [CH2]C(C)(CCC)N(C)C + hydrogen atom, [H] | 426
C-H: [CH2]N(C)C(C)(C)CCC + hydrogen atom, [H] | 381

**CCCC(C)(C)OC**

C-C: methyl radical, [CH3] + [CH2]CC(C)(C)OC | 371
C-C: ethyl radical, [CH2]C + [CH2]C(C)(C)OC | 371
C-C: [CH2]CC + CO[C](C)C | 353
C-C: CCC[C](C)OC + methyl radical, [CH3] | 357
C-O: CCC[C](C)C + methoxy radical, C[O] | 356
C-O: CCCC(C)(C)[O] + methyl radical, [CH3] | 345
C-H: [CH2]CCC(C)(C)OC + hydrogen atom, [H] | 424
C-H: C[CH]CC(C)(C)OC + hydrogen atom, [H] | 410
C-H: CC[CH]C(C)(C)OC + hydrogen atom, [H] | 412
C-H: [CH2]C(C)(CCC)OC + hydrogen atom, [H] | 427
C-H: [CH2]OC(C)(C)CCC + hydrogen atom, [H] | 398